Bonds broken and formed, calculated (gas phase, 298.15 K, bond dissociation enthalpies in kcal/mol, ±0.5 kcal/mol)

COC(=O)CC=CCO + C (methane) → COC (dimethyl ether) + O=CCC=CCO
Broken: O-C in COC(=O)CC=CCO 100.6, C-H in C (methane) 104.7
Formed: O-C in COC (dimethyl ether) 83.5, C-H in O=CCC=CCO 89.2
ΔH = 205.3 - 172.7 = 32.6 kcal/mol